Computed enthalpies of homolysis (isolated molecules, 298.15 K, some bonds left out, ±0.4 kcal/mol)

OC1CSCS1

| bond | radicals formed | enthalpy of homolysis (kcal/mol) |
| --- | --- | --- |
| O-H | [O]C1CSCS1 + [H] (hydrogen atom) | 105.2 |
| C-H | O[C]1CSCS1 + [H] (hydrogen atom) | 93.7 |
| C-H | OC1[CH]SCS1 + [H] (hydrogen atom) | 93.6 |
| C-O | [OH] (hydroxyl radical) + [CH]1CSCS1 | 90.3 |
| C-H | OC1CS[CH]S1 + [H] (hydrogen atom) | 87.8 |

CSC(=O)CC(C)=O

| bond | radicals formed | enthalpy of homolysis (kcal/mol) |
| --- | --- | --- |
| C-H | [CH2]C(=O)CC(=O)SC + [H] (hydrogen atom) | 96.0 |
| C-H | [CH2]SC(=O)CC(C)=O + [H] (hydrogen atom) | 95.8 |
| C-H | CSC(=O)[CH]C(C)=O + [H] (hydrogen atom) | 91.4 |
| C-C | CSC(=O)C[C]=O + [CH3] (methyl radical) | 85.7 |
| C-S | [CH3] (methyl radical) + CC(=O)CC(=O)[S] | 78.2 |
| C-C | [CH2]C(=O)SC + C[C]=O (acetyl radical) | 77.1 |
| C-C | CS[C]=O + [CH2]C(C)=O | 75.8 |
| C-S | C[S] + CC(=O)C[C]=O | 75.3 |

ClC1CO1 (chlorooxirane)

| bond | radicals formed | enthalpy of homolysis (kcal/mol) |
| --- | --- | --- |
| C-H | ClC1[CH]O1 + [H] (hydrogen atom) | 104.3 |
| C-H | Cl[C]1CO1 + [H] (hydrogen atom) | 102.4 |
| C-Cl | [Cl] (chlorine atom) + [CH]1CO1 | 89.2 |

O=CC1CC1[SiH3]

| bond | radicals formed | enthalpy of homolysis (kcal/mol) |
| --- | --- | --- |
| C-H | O=CC1[CH]C1[SiH3] + [H] (hydrogen atom) | 108.2 |
| C-H | O=C[C]1CC1[SiH3] + [H] (hydrogen atom) | 103.3 |
| C-H | O=CC1C[C]1[SiH3] + [H] (hydrogen atom) | 103.3 |
| C-Si | O=CC1[CH]C1 + [SiH3] | 95.9 |
| C-C | [CH]=O (formyl radical) + [SiH3]C1[CH]C1 | 94.1 |
| Si-H | O=CC1CC1[SiH2] + [H] (hydrogen atom) | 92.2 |
| C-H | O=[C]C1CC1[SiH3] + [H] (hydrogen atom) | 89.8 |

CSC1CC=CCC1

| bond | radicals formed | enthalpy of homolysis (kcal/mol) |
| --- | --- | --- |
| C-H | CSC1CC=[C]CC1 + [H] (hydrogen atom) | 109.7 |
| C-H | CSC1C[C]=CCC1 + [H] (hydrogen atom) | 109.4 |
| C-H | CSC1[CH]CC=CC1 + [H] (hydrogen atom) | 99.3 |
| C-H | [CH2]SC1CC=CCC1 + [H] (hydrogen atom) | 93.3 |
| C-H | CS[C]1CC=CCC1 + [H] (hydrogen atom) | 92.5 |
| C-H | CSC1C[CH]C=CC1 + [H] (hydrogen atom) | 84.2 |
| C-H | CSC1[CH]C=CCC1 + [H] (hydrogen atom) | 83.8 |
| C-S | [CH3] (methyl radical) + [S]C1CC=CCC1 | 73.6 |
| C-S | C[S] + [CH]1CC=CCC1 | 72.6 |

NC(N)C(=O)OCO

| bond | radicals formed | enthalpy of homolysis (kcal/mol) |
| --- | --- | --- |
| O-H | NC(N)C(=O)OC[O] + [H] (hydrogen atom) | 107.3 |
| N-H | [NH]C(N)C(=O)OCO + [H] (hydrogen atom) | 102.1 |
| C-O | [CH2]OC(=O)C(N)N + [OH] (hydroxyl radical) | 100.9 |
| C-H | NC(N)C(=O)O[CH]O + [H] (hydrogen atom) | 98.5 |
| C-O | NC(N)[C]=O + [O]CO | 98.4 |
| C-C | N[CH]N + O=[C]OCO | 86.2 |
| C-H | N[C](N)C(=O)OCO + [H] (hydrogen atom) | 74.0 |
| C-N | [NH2] (amino radical) + N[CH]C(=O)OCO | 68.6 |

CC(=O)C(Cl)CO

| bond | radicals formed | enthalpy of homolysis (kcal/mol) |
| --- | --- | --- |
| O-H | CC(=O)C(Cl)C[O] + [H] (hydrogen atom) | 108.4 |
| C-H | [CH2]C(=O)C(Cl)CO + [H] (hydrogen atom) | 96.0 |
| C-O | [CH2]C(Cl)C(C)=O + [OH] (hydroxyl radical) | 95.9 |
| C-H | CC(=O)C(Cl)[CH]O + [H] (hydrogen atom) | 95.7 |
| C-H | CC(=O)[C](Cl)CO + [H] (hydrogen atom) | 89.2 |
| C-C | [CH3] (methyl radical) + O=[C]C(Cl)CO | 86.9 |
| C-C | C[C]=O (acetyl radical) + OC[CH]Cl | 81.7 |
| C-C | CC(=O)[CH]Cl + [CH2]O | 78.9 |
| C-Cl | CC(=O)[CH]CO + [Cl] (chlorine atom) | 76.4 |